# Effects of one substituent, calculated (isolated molecules, 298.15 K, from a machine-learned potential, ±2 kJ/mol)

## Deprotonation enthalpy

{"substituent": "carboxy", "molecule": "NC(F)C(=O)NCC(=O)O", "product": "NC(F)C(=O)[N-]CC(=O)O", "deprotonation_enthalpy_kj_per_mol": 1387.1}
{"substituent": "methylsulfonyl", "molecule": "CS(=O)(=O)CNC(=O)C(N)F", "product": "CS(=O)(=O)C[N-]C(=O)C(N)F", "deprotonation_enthalpy_kj_per_mol": 1400.5}
{"substituent": "cyano", "molecule": "N#CCNC(=O)C(N)F", "product": "N#CC[N-]C(=O)C(N)F", "deprotonation_enthalpy_kj_per_mol": 1408.2}
{"substituent": "nitro", "molecule": "NC(F)C(=O)NC[N+](=O)[O-]", "product": "NC(F)C(=O)[N-]C[N+](=O)[O-]", "deprotonation_enthalpy_kj_per_mol": 1411.5}
{"substituent": "carbamoyl", "molecule": "NC(=O)CNC(=O)C(N)F", "product": "NC(=O)C[N-]C(=O)C(N)F", "deprotonation_enthalpy_kj_per_mol": 1422.8}
{"substituent": "bromo", "molecule": "NC(F)C(=O)NCBr", "product": "NC(F)C(=O)[N-]CBr", "deprotonation_enthalpy_kj_per_mol": 1424.8}
{"substituent": "trifluoromethyl", "molecule": "NC(F)C(=O)NCC(F)(F)F", "product": "NC(F)C(=O)[N-]CC(F)(F)F", "deprotonation_enthalpy_kj_per_mol": 1424.9}
{"substituent": "chloro", "molecule": "NC(F)C(=O)NCCl", "product": "NC(F)C(=O)[N-]CCl", "deprotonation_enthalpy_kj_per_mol": 1428.7}
{"substituent": "acetamido", "molecule": "CC(=O)NCNC(=O)C(N)F", "product": "CC(=O)NC[N-]C(=O)C(N)F", "deprotonation_enthalpy_kj_per_mol": 1431.2}
{"substituent": "4-(trifluoromethyl)phenyl", "molecule": "NC(F)C(=O)NCc1ccc(C(F)(F)F)cc1", "product": "NC(F)C(=O)[N-]Cc1ccc(C(F)(F)F)cc1", "deprotonation_enthalpy_kj_per_mol": 1432.3}
{"substituent": "hydroxymethyl", "molecule": "NC(F)C(=O)NCCO", "product": "NC(F)C(=O)[N-]CCO", "deprotonation_enthalpy_kj_per_mol": 1437.4}
{"substituent": "formyl", "molecule": "NC(F)C(=O)NCC=O", "product": "NC(F)C(=O)[N-]CC=O", "deprotonation_enthalpy_kj_per_mol": 1438.1}
{"substituent": "acetyl", "molecule": "CC(=O)CNC(=O)C(N)F", "product": "CC(=O)C[N-]C(=O)C(N)F", "deprotonation_enthalpy_kj_per_mol": 1438.7}
{"substituent": "mercapto", "molecule": "NC(F)C(=O)NCS", "product": "NC(F)C(=O)[N-]CS", "deprotonation_enthalpy_kj_per_mol": 1439.7}
{"substituent": "fluoro", "molecule": "NC(F)C(=O)NCF", "product": "NC(F)C(=O)[N-]CF", "deprotonation_enthalpy_kj_per_mol": 1443.1}
{"substituent": "hydroxy", "molecule": "NC(F)C(=O)NCO", "product": "NC(F)C(=O)[N-]CO", "deprotonation_enthalpy_kj_per_mol": 1445.7}
{"substituent": "methylthio", "molecule": "CSCNC(=O)C(N)F", "product": "CSC[N-]C(=O)C(N)F", "deprotonation_enthalpy_kj_per_mol": 1446.4}
{"substituent": "ethynyl", "molecule": "C#CCNC(=O)C(N)F", "product": "C#CC[N-]C(=O)C(N)F", "deprotonation_enthalpy_kj_per_mol": 1450.1}
{"substituent": "2-oxopropyl", "molecule": "CC(=O)CCNC(=O)C(N)F", "product": "CC(=O)CC[N-]C(=O)C(N)F", "deprotonation_enthalpy_kj_per_mol": 1454.2}
{"substituent": "methoxycarbonyl", "molecule": "COC(=O)CNC(=O)C(N)F", "product": "COC(=O)C[N-]C(=O)C(N)F", "deprotonation_enthalpy_kj_per_mol": 1456.5}
{"substituent": "methoxy", "molecule": "COCNC(=O)C(N)F", "product": "COC[N-]C(=O)C(N)F", "deprotonation_enthalpy_kj_per_mol": 1456.9}
{"substituent": "phenyl", "molecule": "NC(F)C(=O)NCc1ccccc1", "product": "NC(F)C(=O)[N-]Cc1ccccc1", "deprotonation_enthalpy_kj_per_mol": 1456.9}
{"substituent": "benzyl", "molecule": "NC(F)C(=O)NCCc1ccccc1", "product": "NC(F)C(=O)[N-]CCc1ccccc1", "deprotonation_enthalpy_kj_per_mol": 1460.0}
{"substituent": "amino", "molecule": "NCNC(=O)C(N)F", "product": "NC[N-]C(=O)C(N)F", "deprotonation_enthalpy_kj_per_mol": 1461.4}
{"substituent": "isopropenyl", "molecule": "C=C(C)CNC(=O)C(N)F", "product": "C=C(C)C[N-]C(=O)C(N)F", "deprotonation_enthalpy_kj_per_mol": 1462.5}
{"substituent": "aminomethyl", "molecule": "NCCNC(=O)C(N)F", "product": "NCC[N-]C(=O)C(N)F", "deprotonation_enthalpy_kj_per_mol": 1463.0}
{"substituent": "dimethylamino", "molecule": "CN(C)CNC(=O)C(N)F", "product": "CN(C)C[N-]C(=O)C(N)F", "deprotonation_enthalpy_kj_per_mol": 1464.1}
{"substituent": "vinyl", "molecule": "C=CCNC(=O)C(N)F", "product": "C=CC[N-]C(=O)C(N)F", "deprotonation_enthalpy_kj_per_mol": 1464.5}
{"substituent": "acetoxy", "molecule": "CC(=O)OCNC(=O)C(N)F", "product": "CC(=O)OC[N-]C(=O)C(N)F", "deprotonation_enthalpy_kj_per_mol": 1467.4}
{"substituent": "isopropyl", "molecule": "CC(C)CNC(=O)C(N)F", "product": "CC(C)C[N-]C(=O)C(N)F", "deprotonation_enthalpy_kj_per_mol": 1470.8}
{"substituent": "tert-butyl", "molecule": "CC(C)(C)CNC(=O)C(N)F", "product": "CC(C)(C)C[N-]C(=O)C(N)F", "deprotonation_enthalpy_kj_per_mol": 1471.8}
{"substituent": "cyclopropyl", "molecule": "NC(F)C(=O)NCC1CC1", "product": "NC(F)C(=O)[N-]CC1CC1", "deprotonation_enthalpy_kj_per_mol": 1473.3}
{"substituent": "ethyl", "molecule": "CCCNC(=O)C(N)F", "product": "CCC[N-]C(=O)C(N)F", "deprotonation_enthalpy_kj_per_mol": 1474.2}
{"substituent": "methyl", "molecule": "CCNC(=O)C(N)F", "product": "CC[N-]C(=O)C(N)F", "deprotonation_enthalpy_kj_per_mol": 1476.7}
{"substituent": "H", "molecule": "CNC(=O)C(N)F", "product": "C[N-]C(=O)C(N)F", "deprotonation_enthalpy_kj_per_mol": 1479.2}

## Proton affinity

{"substituent": "cyano", "molecule": "N#CC(O)CC(=O)CBr", "product": "N#CC(O)CC(=[OH+])CBr", "proton_affinity_kj_per_mol": 796.9}
{"substituent": "mercapto", "molecule": "O=C(CBr)CC(O)S", "product": "OC(S)CC(=[OH+])CBr", "proton_affinity_kj_per_mol": 835.0}
{"substituent": "4-cyanophenyl", "molecule": "N#Cc1ccc(C(O)CC(=O)CBr)cc1", "product": "N#Cc1ccc(C(O)CC(=[OH+])CBr)cc1", "proton_affinity_kj_per_mol": 835.2}
{"substituent": "carboxy", "molecule": "O=C(CBr)CC(O)C(=O)O", "product": "O=C(O)C(O)CC(=[OH+])CBr", "proton_affinity_kj_per_mol": 843.5}
{"substituent": "H", "molecule": "O=C(CBr)CCO", "product": "OCCC(=[OH+])CBr", "proton_affinity_kj_per_mol": 845.8}
{"substituent": "ethynyl", "molecule": "C#CC(O)CC(=O)CBr", "product": "C#CC(O)CC(=[OH+])CBr", "proton_affinity_kj_per_mol": 846.1}
{"substituent": "phenoxy", "molecule": "O=C(CBr)CC(O)Oc1ccccc1", "product": "OC(CC(=[OH+])CBr)Oc1ccccc1", "proton_affinity_kj_per_mol": 851.7}
{"substituent": "vinyl", "molecule": "C=CC(O)CC(=O)CBr", "product": "C=CC(O)CC(=[OH+])CBr", "proton_affinity_kj_per_mol": 857.9}